## Geometry (computed, isolated molecules, Å, at the energy minimum)

25
C9H13FN2
H -1.96 -1.25 -0.11
H 1.05 1.68 2.47
C 0.61 0.81 0.55
H 0.52 1.81 -2.16
F -0.10 0.84 -3.80
H 1.54 -0.93 -3.03
C -0.22 -0.01 -0.20
H -0.71 -0.97 -2.03
H 1.57 -1.98 -0.31
H 1.12 -2.79 -1.64
C -0.70 0.44 2.55
H -1.21 1.44 -2.24
C 1.42 -0.80 -1.96
N 1.74 -2.06 -1.30
H 1.47 1.29 0.09
H -2.38 -0.87 2.29
N -0.90 0.61 3.92
H 2.17 -0.06 -1.65
C -1.54 -0.39 1.80
C -0.21 1.05 -2.43
H -1.85 0.48 4.22
C 0.02 -0.24 -1.67
C -1.30 -0.60 0.45
H -0.52 1.47 4.29
C 0.38 1.04 1.90

Structure: NC[C@H](CF)c1ccc(N)cc1

32
C13H14N2O3
C -1.03 -0.43 2.90
H -0.12 -2.88 -0.30
C 0.90 1.69 -1.11
O -3.21 -0.86 4.46
H 1.61 -1.56 -0.24
H 3.61 0.68 -3.06
H 1.04 -0.41 2.37
C -2.31 -0.14 2.46
C 0.03 -0.19 2.04
H -3.57 0.60 0.89
H -1.36 -2.80 -1.49
O -0.54 -0.71 -2.54
H 1.89 0.65 0.46
H 0.62 2.58 -0.55
C 0.01 -1.31 -1.63
C 1.28 -0.80 -0.96
H 0.12 1.50 -1.85
H 2.95 2.37 -1.15
C 2.23 1.90 -1.83
H 2.10 2.60 -2.66
H 2.81 -1.48 -2.40
H -0.89 -0.83 3.89
C -2.56 0.38 1.20
N -3.45 -0.39 3.35
C -1.48 0.61 0.35
C 2.37 -0.59 -1.97
N -0.47 -2.49 -1.16
H -1.66 1.00 -0.64
C 2.80 0.61 -2.35
O -4.57 -0.12 2.94
C 1.00 0.50 -0.16
C -0.18 0.32 0.76

Structure: NC(=O)[C@H]1C=CCC[C@H]1c1ccc([N+](=O)[O-])cc1

32
C13H14N2O3
H 0.09 -1.81 0.53
O -3.46 3.16 2.96
H 4.24 -0.74 0.16
C -1.43 1.62 2.06
C -0.65 -1.72 -1.48
H -1.61 1.67 3.12
H 0.24 0.30 2.20
C 0.91 -0.06 -0.43
H 1.05 0.24 -1.47
H 2.16 -0.35 1.31
H -1.68 -2.95 -0.18
H -2.72 2.86 -0.82
C -2.25 2.33 1.19
H -2.39 -2.74 -1.74
N -1.61 -2.60 -1.12
H -0.88 1.47 -1.76
N -3.34 3.14 1.75
C 0.47 -1.53 -0.46
H 3.65 -2.76 -1.15
C -2.06 2.29 -0.18
C 3.34 -0.68 -0.45
O -4.05 3.74 0.96
C -0.19 0.80 0.15
C 2.89 -2.05 -0.84
C -1.03 1.52 -0.69
C 2.24 0.07 0.30
H 3.62 -0.12 -1.35
O -0.65 -1.16 -2.56
C 1.62 -2.45 -0.83
H 1.36 -3.46 -1.11
H 2.50 1.12 0.41
C -0.40 0.85 1.53

Structure: NC(=O)[C@H]1C=CCC[C@@H]1c1ccc([N+](=O)[O-])cc1